## Calculated electron affinities of radicals (gas phase, 298.15 K, ±0.02 eV)

radical: anion; electron affinity (eV)
C=C[C](C=O)SC=Cc1ccc([N+](=O)[O-])cc1: C=C[C-](C=O)SC=Cc1ccc([N+](=O)[O-])cc1; 2.663
COC(=O)[C]1CN(C(=O)O)CCO1: COC(=O)[C-]1CN(C(=O)O)CCO1; 1.678
COC(=O)C1CN(C([O])=O)CCO1: COC(=O)C1CN(C(=O)[O-])CCO1; 3.619